## Isomers (calculated, isolated molecules, 298.15 K, ±1.4 kJ/mol)

### C14H21NOSi

isomer	enthalpy above the lowest of these (kJ/mol)
C[Si](C)(C)[C@H]1CC[C@@H]1C(=O)Nc1ccccc1	1.6
C[Si](C)(C)[C@H]1CC[C@H]1C(=O)Nc1ccccc1	0.0

### C4H9NO2S2

isomer	enthalpy above the lowest of these (kJ/mol)
CS/C(C[S@](C)=O)=N/O	279.7
CS[C@H]1N[C@@H]1S(C)(=O)=O	204.1
C=CCNS(=O)(=O)CS	148.5
C=CCS(=O)(=O)NCS	141.1
CS(=O)(=O)[C@H]1CNCS1	102.8
NCCSSCC(=O)O	0.0